Bond dissociation enthalpies (computed, isolated molecules, 298.15 K, some bonds left out, ±0.02 eV)

COOC(=O)CCCO:

bond: radicals formed | bond dissociation enthalpy (eV)
- C-O: methyl radical ([CH3]) + [O]OC(=O)CCCO | 3.275
- O-O: methoxy radical (C[O]) + [O]C(=O)CCCO | 1.630
- C-O: CO[O] + O=[C]CCCO | 3.410
- C-C: [CH2]C(=O)OOC + [CH2]CO | 3.826
- C-C: [CH2]CC(=O)OOC + [CH2]O | 3.831
- C-O: [CH2]CCC(=O)OOC + hydroxyl radical ([OH]) | 4.156
- C-H: COOC(=O)[CH]CCO + hydrogen atom ([H]) | 4.125
- C-H: COOC(=O)C[CH]CO + hydrogen atom ([H]) | 4.313
- C-H: COOC(=O)CC[CH]O + hydrogen atom ([H]) | 4.057
- O-H: COOC(=O)CCC[O] + hydrogen atom ([H]) | 4.580

COOC(=O)CCN:

- C-O: methyl radical ([CH3]) + NCCC(=O)O[O] | 3.257
- O-O: methoxy radical (C[O]) + NCCC([O])=O | 1.615
- C-O: CO[O] + NCC[C]=O | 3.391
- C-C: [CH2]C(=O)OOC + [CH2]N | 3.495
- C-N: [CH2]CC(=O)OOC + amino radical ([NH2]) | 3.780
- C-H: COOC(=O)[CH]CN + hydrogen atom ([H]) | 4.149
- C-H: COOC(=O)C[CH]N + hydrogen atom ([H]) | 3.986
- N-H: COOC(=O)CC[NH] + hydrogen atom ([H]) | 4.367

COOC(=O)CF:

- C-O: methyl radical ([CH3]) + [O]OC(=O)CF | 3.233
- O-O: methoxy radical (C[O]) + [O]C(=O)CF | 1.617
- C-O: CO[O] + O=[C]CF | 3.290
- C-F: [CH2]C(=O)OOC + fluorine atom ([F]) | 4.483
- C-H: COOC(=O)[CH]F + hydrogen atom ([H]) | 4.062

COOC(=O)COC(F)(F)F:

- C-O: methyl radical ([CH3]) + [O]OC(=O)COC(F)(F)F | 3.268
- O-O: methoxy radical (C[O]) + [O]C(=O)COC(F)(F)F | 1.642
- C-O: CO[O] + O=[C]COC(F)(F)F | 3.323
- C-O: [CH2]C(=O)OOC + [O]C(F)(F)F | 3.874
- C-O: COOC(=O)C[O] + F[C](F)F | 4.505
- C-F: COOC(=O)CO[C](F)F + fluorine atom ([F]) | 5.553
- C-H: COOC(=O)[CH]OC(F)(F)F + hydrogen atom ([H]) | 4.034

COOC(=O)CS:

- C-O: methyl radical ([CH3]) + [O]OC(=O)CS | 3.279
- O-O: methoxy radical (C[O]) + [O]C(=O)CS | 1.598
- C-O: CO[O] + O=[C]CS | 3.332
- C-S: [CH2]C(=O)OOC + sulfanyl radical ([SH]) | 3.015
- C-H: COOC(=O)[CH]S + hydrogen atom ([H]) | 3.672
- S-H: COOC(=O)C[S] + hydrogen atom ([H]) | 3.819

COOC(=O)CS(C)=O:

- C-O: methyl radical ([CH3]) + CS(=O)CC(=O)O[O] | 3.351
- O-O: methoxy radical (C[O]) + CS(=O)CC([O])=O | 1.689
- C-O: CO[O] + CS(=O)C[C]=O | 3.392
- C-S: [CH2]C(=O)OOC + C[S]=O | 2.130
- C-S: COOC(=O)C[S]=O + methyl radical ([CH3]) | 2.433
- C-H: COOC(=O)[CH]S(C)=O + hydrogen atom ([H]) | 4.163
- C-H: [CH2]S(=O)CC(=O)OOC + hydrogen atom ([H]) | 4.440

COOC(=O)CSC:

- C-O: methyl radical ([CH3]) + CSCC(=O)O[O] | 3.264
- O-O: methoxy radical (C[O]) + CSCC([O])=O | 1.475
- C-O: CO[O] + CSC[C]=O | 3.346
- C-S: [CH2]C(=O)OOC + C[S] | 2.983
- C-S: COOC(=O)C[S] + methyl radical ([CH3]) | 3.277
- C-H: COOC(=O)[CH]SC + hydrogen atom ([H]) | 3.744
- C-H: [CH2]SCC(=O)OOC + hydrogen atom ([H]) | 4.114